Distorted molecules, calculated positions (Å) and forces (eV/Å, ±0.009). Atoms in the order of the SMILES, hydrogens last

CN(Cc1ccc(C#N)cc1)C(=O)CN:

Energy above the relaxed shape: 1.649 eV

28
positions, forces
C 1.841 -0.251 1.397 -6.040 -0.375 -1.796
N 1.372 -0.697 0.045 0.277 0.162 2.906
C 0.213 -1.555 0.003 1.048 -1.499 1.995
C -1.083 -0.867 0.293 1.841 -0.687 -0.470
C -1.552 -0.099 -0.764 -1.517 0.904 0.881
C -2.688 0.650 -0.579 1.526 -4.362 6.346
C -3.379 0.521 0.672 -0.191 0.532 -1.524
C -4.643 1.226 0.839 -1.247 1.465 0.885
N -5.592 1.898 1.069 2.061 -1.696 -0.690
C -2.880 -0.284 1.670 0.175 -0.059 1.217
C -1.660 -0.956 1.551 -1.956 1.857 -3.153
C 1.811 -0.238 -1.107 3.003 2.438 1.485
O 1.328 -0.552 -2.141 -1.023 -0.577 -3.156
C 3.017 0.816 -1.047 -1.065 0.368 1.768
N 3.335 1.345 -2.316 0.705 -0.069 -1.632
H 1.854 -1.054 2.054 0.058 -1.680 1.015
H 2.698 0.211 1.413 4.654 2.264 -0.443
H 1.076 0.466 1.776 0.484 -0.426 -0.057
H 0.277 -2.014 -0.956 -0.510 -0.390 -0.672
H 0.450 -2.334 0.773 -0.607 0.352 -0.538
H -1.109 -0.028 -1.716 1.004 -0.328 -0.742
H -3.068 1.231 -1.217 -2.712 4.311 -5.171
H -3.408 -0.335 2.602 -0.316 -0.084 0.244
H -1.330 -1.626 2.247 0.967 -1.353 1.832
H 3.938 0.396 -0.560 -0.877 0.098 -0.543
H 2.719 1.688 -0.364 0.168 -1.240 -0.792
H 3.676 0.577 -2.904 -0.268 0.599 0.111
H 2.559 1.782 -2.829 0.358 -0.527 0.696

CC/C(=C/C1CCC1)C1CC1:

Energy above the relaxed shape: 5.405 eV

29
positions, forces
C 1.221 2.357 2.315 -2.200 -0.139 -3.138
C 1.591 0.943 1.683 -6.131 -0.318 7.119
C 0.524 0.467 0.832 -2.747 -1.653 -1.585
C 0.740 0.148 -0.480 -1.646 -0.471 3.999
C -0.117 -0.470 -1.450 -1.294 1.673 -0.611
C 0.113 -0.001 -2.851 -1.408 7.523 -3.002
C -0.317 -1.253 -3.397 -2.538 -3.477 -4.065
C -0.009 -1.861 -2.066 6.351 6.248 -2.659
C -0.879 0.292 1.458 -0.734 6.964 -4.982
C -1.215 -0.462 2.539 -1.542 -2.358 2.688
C -1.811 -0.863 1.166 6.522 -2.658 0.584
H 2.111 2.694 2.815 -0.383 0.519 0.966
H 1.042 3.019 1.390 0.643 -0.540 1.223
H 0.113 2.395 2.739 2.863 -0.314 0.102
H 2.449 0.955 1.243 5.319 -0.004 -2.379
H 1.549 0.210 2.704 0.704 1.546 -2.704
H 1.724 0.194 -0.651 3.733 0.284 -1.512
H -1.135 -0.170 -1.256 -0.520 -0.471 0.324
H -0.650 1.002 -3.279 1.968 -2.577 1.450
H 1.078 0.450 -3.217 -0.448 -1.121 0.901
H -1.515 -1.327 -3.586 2.835 0.338 0.188
H 0.260 -1.622 -4.357 -1.370 0.393 1.881
H 1.077 -2.020 -2.023 -0.027 -0.454 -0.172
H -0.412 -2.550 -1.626 -4.903 -7.669 4.187
H -1.482 1.405 1.384 1.600 -2.967 0.204
H -0.457 -1.047 2.935 1.215 -1.389 0.661
H -1.895 -0.155 3.297 -0.418 0.514 0.273
H -1.186 -1.809 0.745 -2.172 2.276 0.790
H -2.809 -0.794 1.140 -3.272 0.301 -0.730